## Electron affinities of radicals, computed (gas phase, 298.15 K, machine-learned potential, ±0.5 kcal/mol)

radical,anion,electron affinity (kcal/mol)
[O]c1ccc(Cc2ccccc2)o1,[O-]c1ccc(Cc2ccccc2)o1,39.6
Oc1ccc([S])o1,Oc1ccc([S-])o1,45.4
[O]c1ccc(S)o1,[O-]c1ccc(S)o1,45.9
[O]Cc1ccc(Cc2ccccc2)o1,[O-]Cc1ccc(Cc2ccccc2)o1,49.7
C#Cc1cc(CN)c([O])o1,C#Cc1cc(CN)c([O-])o1,50.0
[O]Cc1ccc(S)o1,[O-]Cc1ccc(S)o1,50.9
OCc1ccc([S])o1,OCc1ccc([S-])o1,53.6
[C]#Cc1cc(CN)c(O)o1,[C-]#Cc1cc(CN)c(O)o1,60.4
C#Cc1cc(C#N)oc1[O],C#Cc1cc(C#N)oc1[O-],69.1
C#Cc1cc(C(C)C)oc1C([NH])=O,C#Cc1cc(C(C)C)oc1C([NH-])=O,71.4
[C]#Cc1cc(C#N)oc1O,[C-]#Cc1cc(C#N)oc1O,82.4
[C]#Cc1cc(C(C)C)oc1C(N)=O,[C-]#Cc1cc(C(C)C)oc1C(N)=O,83.6